Reaction enthalpies from bond strengths, calculated (isolated molecules, 298.15 K, bond dissociation enthalpies in kcal/mol, ±0.5 kcal/mol):

C=CC(CCO)OC#N + Cl (hydrogen chloride) -> C=CCl (vinyl chloride) + N#COCCCO; broken C-C in C=CC(CCO)OC#N 102.7, Cl-H in Cl (hydrogen chloride) 103.0; formed C-Cl in C=CCl (vinyl chloride) 94.6, C-H in N#COCCCO 100.9; ΔH 205.7 - 195.5 = 10.2 kcal/mol